**Calculated conformers of C=C[C@@H](N)S/C=C/C(F)F (gas phase, atoms numbered as in the SMILES, hydrogens last, from a machine-learned potential, ±0.4 kJ/mol)**

conformer,shape,ΔE (kJ/mol)
1,C1-C2-C3-N4 0°; C2-C3-N4-H15 64°; C2-C3-S5-C6 -62°; C3-S5-C6-C7 -161°; C6-C7-C8-F9 -12°,0.00
2,C1-C2-C3-N4 6°; C2-C3-N4-H15 -176°; C2-C3-S5-C6 169°; C3-S5-C6-C7 155°; C6-C7-C8-F9 9°,1.66
3,C1-C2-C3-N4 -9°; C2-C3-N4-H15 -180°; C2-C3-S5-C6 -62°; C3-S5-C6-C7 174°; C6-C7-C8-F9 7°,3.25
4,C1-C2-C3-N4 120°; C2-C3-N4-H15 56°; C2-C3-S5-C6 -179°; C3-S5-C6-C7 -166°; C6-C7-C8-F9 117°,3.50
5,C1-C2-C3-N4 129°; C2-C3-N4-H15 57°; C2-C3-S5-C6 63°; C3-S5-C6-C7 158°; C6-C7-C8-F9 8°,4.00